Isomers (computed, gas phase, 298.15 K)

C8H11NO (±0.009 eV)

isomer: ΔH relative to the lowest isomer listed (eV)
C(=C\C1CC1)/C=N/[C@H]1CO1: 0.000
C(=C/C1CC1)/C=N/[C@H]1CO1: 0.071
C(/C=C/C1CC1)=N/[C@H]1CO1: 0.216
C(=C/C1CC1)/C=N\[C@H]1CO1: 0.268

C8H9NO4 (±0.02 eV)

CC(=O)OCC(=O)/C=C(\O)CC#N: 0.000
CC(=O)[C@H]1C(=O)NC(=O)[C@@H]1[C@H]1CO1: 0.101
CC#C/C=N\OC(=O)COC(C)=O: 2.789
CC#CCC(=O)O/N=C\OC(C)=O: 2.817
CC#CCC(=O)O/N=C/C(=O)OC: 3.129
O=C(O)C/C=C/C=C/C=C/[N+](=O)[O-]: 3.320
O=CC[C@H](C[N+](=O)[O-])c1ccco1: 3.413
O=[N+]([O-])c1ccc(CCOO)cc1: 5.190

C11H10F4O2 (±0.03 eV)

O=C(Cc1ccc(C(F)(F)F)cc1)[C@H](O)CF: 0.000
O=CC[C@H](COC(F)(F)F)c1ccc(F)cc1: 0.169